Vibrations, calculated (gas phase, harmonic)

COC(=O)c1ccc2nc(C(C)(C)C)[nH]c2c1, C13H16N2O2

Frequencies (harmonic, cm-1): 6, 39, 67, 101, 105, 157, 175, 177, 228, 234, 244, 277, 290, 295, 312, 335, 352, 364, 393, 415, 444, 487, 492, 541, 561, 599, 643, 692, 756, 760, 792, 811, 827, 852, 870, 911, 942, 951, 960, 969, 978, 997, 1024, 1051, 1055, 1120, 1144, 1173, 1186, 1222, 1244, 1247, 1254, 1268, 1310, 1312, 1333, 1382, 1398, 1402, 1429, 1434, 1478, 1484, 1487, 1494, 1496, 1496, 1506, 1509, 1514, 1519, 1535, 1575, 1626, 1675, 1768, 3025, 3031, 3039, 3064, 3098, 3107, 3112, 3117, 3127, 3142, 3145, 3177, 3205, 3207, 3225, 3680
Zero-point energy: 171.6 kcal/mol
Entropy at 298.15 K (vibrations below 60 cm^-1 counted as 60): 530.4 J/(mol K)
Rotational constants (GHz): 1.600, 0.195, 0.181

COC(=O)c1ccc2nc(C(N)=O)[nH]c2c1, C10H9N3O3

Frequencies (harmonic, cm-1): 39, 59, 87, 101, 116, 158, 169, 188, 258, 262, 303, 318, 333, 374, 401, 435, 498, 550, 560, 594, 603, 617, 669, 681, 692, 759, 791, 800, 819, 845, 851, 915, 941, 981, 1004, 1024, 1105, 1117, 1147, 1174, 1186, 1224, 1247, 1278, 1308, 1329, 1368, 1389, 1474, 1478, 1490, 1496, 1509, 1532, 1569, 1619, 1624, 1675, 1766, 1774, 3066, 3149, 3180, 3209, 3212, 3228, 3594, 3651, 3742
Zero-point energy: 118.2 kcal/mol
Entropy at 298.15 K (vibrations below 60 cm^-1 counted as 60): 492.1 J/(mol K)
Rotational constants (GHz): 2.025, 0.224, 0.202

COC(=O)c1ccc2nc(Cl)[nH]c2c1, C9H7ClN2O2

Frequencies (harmonic, cm-1): 42, 73, 118, 126, 161, 194, 223, 274, 281, 336, 352, 424, 443, 445, 460, 535, 597, 633, 686, 690, 757, 788, 819, 842, 853, 912, 941, 981, 984, 1023, 1117, 1144, 1178, 1186, 1223, 1242, 1278, 1304, 1331, 1378, 1426, 1475, 1479, 1496, 1508, 1521, 1543, 1626, 1677, 1772, 3066, 3149, 3180, 3211, 3212, 3228, 3677
Zero-point energy: 95.2 kcal/mol
Entropy at 298.15 K (vibrations below 60 cm^-1 counted as 60): 452.7 J/(mol K)
Rotational constants (GHz): 2.462, 0.254, 0.231